Acidities of NNC1CC(NO)(NO)C2NCCC12, computed (isolated molecules, 298.15 K, machine-learned potential, ±0.03 eV):

| ion formed | atom | deprotonation enthalpy (eV) |
| --- | --- | --- |
| NNC1CC(N[O-])(NO)C2NCCC12 | O | 15.660 |
| NNC1CC([N-]O)(NO)C2NCCC12 | N | 15.728 |
| NNC1CC(NO)(NO)C2[N-]CCC12 | N | 15.773 |
| N[N-]C1CC(NO)(NO)C2NCCC12 | N | 15.975 |
| [NH-]NC1CC(NO)(NO)C2NCCC12 | N | 16.659 |